Computed reaction energies (isolated molecules, 298.15 K, ±0.6 kcal/mol)

reaction,type,reaction enthalpy (kcal/mol)
N#Cc1nc(O)ncc1Cl + Cl (hydrogen chloride) → N#Cc1ccnc(O)n1 + ClCl (chlorine),reverse of the chlorination of the aromatic ring,25.0
NC(=O)c1ccnc(O)n1 → N#Cc1ccnc(O)n1 + O (water),reverse of the addition of water to the C≡N bond,26.0